## Isomers (computed, isolated molecules, 298.15 K)

### C4H6O5S (±0.5 kcal/mol)

isomer,enthalpy above the lowest of these (kcal/mol)
CS(=O)(=O)/C=C/C(=O)OO,88.1
O=C(CC(=O)OCS)OO,61.8
CS(=O)(=O)C(=O)C(=O)CO,47.4
COC(=O)C(=O)S(C)(=O)=O,39.4
CS(=O)(=O)C(=O)CC(=O)O,18.7
C[S@](=O)OC(=O)CC(=O)O,10.7
C[S@](=O)C(C(=O)O)C(=O)O,4.9
O=C(O)[C@H](O)C(=O)OCS,4.0
O=C(O)COC(=O)[C@H](O)S,3.2
O=C(O)COC(=O)OCS,0.0

### C7H12BFO2 (±0.2 kcal/mol)

isomer,enthalpy above the lowest of these (kcal/mol)
OB(O)[C@H]1C=CCC[C@@H]1CF,0.3
OB(O)[C@H]1C=CCC[C@H]1CF,0.0